**Electron affinities of radicals (calculated, gas phase, 298.15 K, ±1.6 kJ/mol)**

radical,anion,electron affinity (kJ/mol)
CCC[S],CCC[S-],191.2